# Electron affinities of radicals, calculated (gas phase, 298.15 K, ±2 kJ/mol)

radical	anion	electron affinity (kJ/mol)
COC1CCC([CH]C(C)=O)C1	COC1CCC([CH-]C(C)=O)C1	177.2
[CH2]C(=O)CC1CCC(OC)C1	[CH2-]C(=O)CC1CCC(OC)C1	191.2
COC1CCC(C[O])C1	COC1CCC(C[O-])C1	195.3
[CH2]C(=O)OC1CCC(OC)C1	[CH2-]C(=O)OC1CCC(OC)C1	177.5
COC1CC[C](S(C)(=O)=O)C1	COC1CC[C-](S(C)(=O)=O)C1	172.1
[CH2]S(=O)(=O)C1CCC(OC)C1	[CH2-]S(=O)(=O)C1CCC(OC)C1	220.3
COCC1CCC(B([O])O)C1	COCC1CCC(B([O-])O)C1	283.6
COCC1CCC(C[NH])C1	COCC1CCC(C[NH-])C1	82.2